# Calculated bond dissociation enthalpies (gas phase, 298.15 K, some bonds left out, ±3 kJ/mol)

## NC(=O)c1cccc(C(=O)CC=O)c1

| bond | radicals formed | bond dissociation enthalpy (kJ/mol) |
| --- | --- | --- |
| C-N | [NH2] + O=[C]c1cccc(C(=O)CC=O)c1 | 419 |
| C-C | N[C]=O + O=CCC(=O)c1c[c]ccc1 | 425 |
| C-C | NC(=O)c1c[c]ccc1 + O=[C]CC=O | 418 |
| C-C | NC(=O)c1cccc([C]=O)c1 + [CH2]C=O | 322 |
| C-C | [CH2]C(=O)c1cccc(C(N)=O)c1 + [CH]=O | 323 |
| N-H | [NH]C(=O)c1cccc(C(=O)CC=O)c1 + [H] | 469 |
| C-H | NC(=O)c1[c]ccc(C(=O)CC=O)c1 + [H] | 470 |
| C-H | NC(=O)c1c[c]cc(C(=O)CC=O)c1 + [H] | 473 |
| C-H | NC(=O)c1cc[c]c(C(=O)CC=O)c1 + [H] | 475 |
| C-H | NC(=O)c1cccc(C(=O)[CH]C=O)c1 + [H] | 381 |
| C-H | NC(=O)c1cccc(C(=O)C[C]=O)c1 + [H] | 379 |
| C-H | NC(=O)c1[c]c(C(=O)CC=O)ccc1 + [H] | 460 |

## CC(=O)OC(N)C(=O)NCCc1ccccc1

| bond | radicals formed | bond dissociation enthalpy (kJ/mol) |
| --- | --- | --- |
| C-C | [CH3] + NC(O[C]=O)C(=O)NCCc1ccccc1 | 399 |
| C-O | C[C]=O + NC([O])C(=O)NCCc1ccccc1 | 422 |
| C-O | CC([O])=O + N[CH]C(=O)NCCc1ccccc1 | 325 |
| C-N | CC(=O)O[CH]C(=O)NCCc1ccccc1 + [NH2] | 365 |
| C-C | CC(=O)O[CH]N + O=[C]NCCc1ccccc1 | 366 |
| C-N | CC(=O)OC(N)[C]=O + [NH]CCc1ccccc1 | 435 |
| C-N | CC(=O)OC(N)C([NH])=O + [CH2]Cc1ccccc1 | 431 |
| C-C | [CH2]NC(=O)C(N)OC(C)=O + [CH2]c1ccccc1 | 307 |
| C-C | [CH2]CNC(=O)C(N)OC(C)=O + [c]1ccccc1 | 443 |
| C-H | [CH2]C(=O)OC(N)C(=O)NCCc1ccccc1 + [H] | 413 |
| C-H | CC(=O)O[C](N)C(=O)NCCc1ccccc1 + [H] | 391 |
| N-H | CC(=O)OC([NH])C(=O)NCCc1ccccc1 + [H] | 436 |
| N-H | CC(=O)OC(N)C(=O)[N]CCc1ccccc1 + [H] | 468 |
| C-H | CC(=O)OC(N)C(=O)N[CH]Cc1ccccc1 + [H] | 393 |
| C-H | CC(=O)OC(N)C(=O)NC[CH]c1ccccc1 + [H] | 377 |
| C-H | CC(=O)OC(N)C(=O)NCCc1[c]cccc1 + [H] | 477 |
| C-H | CC(=O)OC(N)C(=O)NCCc1c[c]ccc1 + [H] | 470 |
| C-H | CC(=O)OC(N)C(=O)NCCc1cc[c]cc1 + [H] | 472 |

## O=C(O)C(=NC1(OC(F)(F)F)CCSCC1)c1ccncn1

| bond | radicals formed | bond dissociation enthalpy (kJ/mol) |
| --- | --- | --- |
| C-O | O=[C]C(=NC1(OC(F)(F)F)CCSCC1)c1ccncn1 + [OH] | 415 |
| C-C | O=[C]O + FC(F)(F)OC1(N=[C]c2ccncn2)CCSCC1 | 355 |
| C-N | [N]=C(C(=O)O)c1ccncn1 + FC(F)(F)O[C]1CCSCC1 | 330 |
| C-O | O=C(O)C(=N[C]1CCSCC1)c1ccncn1 + [O]C(F)(F)F | 294 |
| C-O | [O]C1(N=C(C(=O)O)c2ccncn2)CCSCC1 + F[C](F)F | 415 |
| C-F | O=C(O)C(=NC1(O[C](F)F)CCSCC1)c1ccncn1 + [F] | 532 |
| C-C | O=C(O)[C]=NC1(OC(F)(F)F)CCSCC1 + [c]1ccncn1 | 405 |
| C-H | O=C(O)C(=NC1(OC(F)(F)F)[CH]CSCC1)c1ccncn1 + [H] | 421 |
| C-H | O=C(O)C(=NC1(OC(F)(F)F)C[CH]SCC1)c1ccncn1 + [H] | 396 |
| C-H | O=C(O)C(=NC1(OC(F)(F)F)CCSCC1)c1[c]cncn1 + [H] | 483 |
| C-H | O=C(O)C(=NC1(OC(F)(F)F)CCSCC1)c1c[c]ncn1 + [H] | 450 |
| C-H | O=C(O)C(=NC1(OC(F)(F)F)CCSCC1)c1ccn[c]n1 + [H] | 457 |